**Heats of reaction, calculated (gas phase, 298.15 K, machine-learned potential, ±1.1 kcal/mol)**

reaction	type	ΔH (kcal/mol)	Gibbs energy of reaction (kcal/mol)
Cc1sc(Cc2ncc(Cl)s2)c(S(=O)(=O)CN(C)C)c1[Si](C)(C)C + methane (C) → Cc1ncc(Cl)s1 + Cc1sc(C)c(S(=O)(=O)CN(C)C)c1[Si](C)(C)C	exchange of groups with methane	2.3	-2.0
Cc1sc(OC(=O)c2cnc(CO)c(O)c2)cc1C(F)(F)F → Cc1sc(OC(=O)c2cnc(C=O)c(O)c2)cc1C(F)(F)F + hydrogen ([H][H])	loss of hydrogen from the alcohol	14.7	6.6